Reaction energies, computed (isolated molecules, 298.15 K, ±4 kJ/mol):

| reaction | type | heat of reaction (kJ/mol) |
| --- | --- | --- |
| C[Si](C)(C)COCOCCF + chlorine, ClCl -> C[Si](C)(CCl)COCOCCF + hydrogen chloride, Cl | chlorination of a saturated carbon | -104 |
| C[Si](C)(C)COCOCCF + methane, C -> CCOCOC[Si](C)(C)C + fluoromethane, CF | exchange of groups with methane | 17 |
| COC(=O)CNS(=O)(=O)c1cccc(S)c1 + methane, C -> CNS(=O)(=O)c1cccc(S)c1 + methyl acetate, COC(C)=O | exchange of groups with methane | 14 |
| COC(=O)CNS(=O)(=O)c1cccc(S)c1 + methane, C -> CCNS(=O)(=O)c1cccc(S)c1 + methyl formate, COC=O | exchange of groups with methane | 36 |
| CCC(C)(C)c1ccc(C)cc1 + nitric acid, O[N+](=O)[O-] -> CCC(C)(C)c1ccc(C)cc1[N+](=O)[O-] + water, O | nitration of the aromatic ring with nitric acid | -103 |
| CCC(C)(C)c1ccc(C)cc1 + methane, C -> ethane, CC + CCC(C)c1ccc(C)cc1 | exchange of groups with methane | 13 |
| COCNS(=O)(=O)c1cccc(C(N)=O)c1 + chlorine, ClCl -> COCNS(=O)(=O)c1cc(C(N)=O)ccc1Cl + hydrogen chloride, Cl | chlorination of the aromatic ring | -111 |
| COCNS(=O)(=O)c1cccc(C(N)=O)c1 + nitric acid, O[N+](=O)[O-] -> COCNS(=O)(=O)c1cc(C(N)=O)ccc1[N+](=O)[O-] + water, O | nitration of the aromatic ring with nitric acid | -96 |